Enthalpies of homolysis (calculated, isolated molecules, 298.15 K, ±0.5 kcal/mol):

CC(=O)C1CCNN1:

bond: radicals formed | enthalpy of homolysis (kcal/mol)
C-H: CC(=O)C1[CH]CNN1 + [H] (hydrogen atom) | 98.6
C-H: [CH2]C(=O)C1CCNN1 + [H] (hydrogen atom) | 96.3
C-H: CC(=O)C1C[CH]NN1 + [H] (hydrogen atom) | 95.5
C-C: [CH3] (methyl radical) + O=[C]C1CCNN1 | 85.4
C-H: CC(=O)[C]1CCNN1 + [H] (hydrogen atom) | 80.4
N-H: CC(=O)C1CC[N]N1 + [H] (hydrogen atom) | 78.3
C-C: C[C]=O (acetyl radical) + [CH]1CCNN1 | 77.9
N-H: CC(=O)C1CCN[N]1 + [H] (hydrogen atom) | 77.2

CC(=O)C1CCSC1:

C-H: CC(=O)C1[CH]CSC1 + [H] (hydrogen atom) | 99.4
C-H: [CH2]C(=O)C1CCSC1 + [H] (hydrogen atom) | 96.6
C-H: CC(=O)C1C[CH]SC1 + [H] (hydrogen atom) | 91.9
C-H: CC(=O)C1[CH]SCC1 + [H] (hydrogen atom) | 90.1
C-H: CC(=O)[C]1CCSC1 + [H] (hydrogen atom) | 88.8
C-C: [CH3] (methyl radical) + O=[C]C1CCSC1 | 84.8
C-C: C[C]=O (acetyl radical) + [CH]1CCSC1 | 81.3

CC(=O)C1CCSCC1:

C-H: CC(=O)C1[CH]CSCC1 + [H] (hydrogen atom) | 98.3
C-H: [CH2]C(=O)C1CCSCC1 + [H] (hydrogen atom) | 95.9
C-H: CC(=O)C1C[CH]SCC1 + [H] (hydrogen atom) | 93.2
C-H: CC(=O)[C]1CCSCC1 + [H] (hydrogen atom) | 88.7
C-C: [CH3] (methyl radical) + O=[C]C1CCSCC1 | 83.8
C-C: C[C]=O (acetyl radical) + [CH]1CCSCC1 | 81.7

CC(=O)C1CNC(N)N1:

N-H: CC(=O)C1CNC([NH])N1 + [H] (hydrogen atom) | 104.9
N-H: CC(=O)C1CNC(N)[N]1 + [H] (hydrogen atom) | 97.0
C-H: [CH2]C(=O)C1CNC(N)N1 + [H] (hydrogen atom) | 96.4
N-H: CC(=O)C1C[N]C(N)N1 + [H] (hydrogen atom) | 96.0
C-H: CC(=O)C1[CH]NC(N)N1 + [H] (hydrogen atom) | 92.2
C-H: CC(=O)C1CN[C](N)N1 + [H] (hydrogen atom) | 92.1
C-C: [CH3] (methyl radical) + NC1NCC([C]=O)N1 | 86.5
C-N: CC(=O)C1CN[CH]N1 + [NH2] (amino radical) | 86.3
C-H: CC(=O)[C]1CNC(N)N1 + [H] (hydrogen atom) | 78.8
C-C: C[C]=O (acetyl radical) + NC1N[CH]CN1 | 78.6